Calculated positions (Å) and forces (eV/Å, ±0.009), a distorted molecule. Atoms in the order of the SMILES, hydrogens last

# C#CC/C=C(/C)CN

Energy above the relaxed shape: 5.80 eV

C1: at (2.66, -1.86, 1.17); force (-6.80, 5.96, 3.21)
C2: at (1.68, -1.02, 1.64); force (16.24, -14.55, -4.98)
C3: at (0.98, 0.00, 1.67); force (-9.21, 8.95, 1.38)
C4: at (0.62, 0.92, 0.40); force (-0.79, -3.74, 4.02)
C5: at (-0.54, 0.85, -0.26); force (4.59, 3.23, -2.95)
C6: at (-0.46, 1.70, -1.53); force (3.02, 3.66, 2.56)
C7: at (-1.64, 0.04, -0.22); force (-2.85, -8.11, 1.79)
N8: at (-1.47, -1.29, -1.22); force (8.42, 5.39, 2.16)
H9: at (3.41, -2.57, 0.98); force (0.16, -0.62, 0.08)
H10: at (0.10, -0.66, 1.78); force (-1.56, 1.15, 0.42)
H11: at (1.05, 0.52, 2.69); force (-0.17, -0.03, -1.46)
H12: at (1.38, 1.55, 0.20); force (1.79, 1.80, -1.03)
H13: at (-0.45, 1.12, -2.40); force (-0.33, -0.69, -1.44)
H14: at (0.62, 2.44, -1.49); force (-3.07, -2.43, -0.34)
H15: at (-1.21, 2.47, -1.41); force (-0.61, 0.03, -0.84)
H16: at (-1.77, -0.52, 0.82); force (-0.14, 1.68, -1.85)
H17: at (-2.54, 0.46, -0.59); force (-0.64, 0.51, 0.06)
H18: at (-2.16, -1.85, -1.42); force (-4.82, -3.51, -0.63)
H19: at (-0.48, -1.77, -1.09); force (-3.21, 1.33, -0.13)